## Reaction thermochemistry (computed, gas phase, 298.15 K, from a machine-learned potential, ±0.6 kcal/mol)

reaction	reaction enthalpy (kcal/mol)	Gibbs energy of reaction (kcal/mol)
CC(CN)CCC1CC1 + [H][H] (hydrogen) = CC(C)CCC(C)CN	-37.3	-28.7
CC(CN)CCC1CC1 + ClCl (chlorine) = CC(CN)C(Cl)CC1CC1 + Cl (hydrogen chloride)	-32.0	-30.9